Computed geometry and vibrations (isolated molecules, Å, at the energy minimum)

**CP(C)[C@@H]1C[C@H](OC(F)(F)F)[C@@H](C=O)[C@H]1S, C9H14F3O2PS**

Vibrational wavenumbers, cm⁻¹: 14, 26, 55, 62, 75, 86, 126, 154, 164, 171, 183, 191, 207, 226, 262, 278, 296, 324, 348, 364, 401, 432, 500, 536, 633, 644, 661, 670, 690, 717, 729, 732, 760, 829, 844, 879, 884, 897, 907, 936, 966, 977, 1021, 1040, 1073, 1097, 1106, 1143, 1190, 1191, 1211, 1244, 1257, 1281, 1297, 1313, 1318, 1320, 1327, 1335, 1338, 1384, 1417, 1427, 1465, 1469, 1476, 1482, 1494, 1770, 2707, 2953, 2996, 3025, 3028, 3039, 3055, 3094, 3102, 3115, 3115, 3126, 3128, 3130
Zero-point energy: 592 kJ/mol
Entropy at 298.15 K (vibrations below 60 cm^-1 counted as 60): 573.8 J/(mol K)
Rotational constants (GHz): 0.533, 0.286, 0.220

30
CP(C)[C@@H]1C[C@H](OC(F)(F)F)[C@@H](C=O)[C@H]1S
F -1.3609 -1.3729 -3.9596
H 1.6082 2.9625 -0.0540
C 0.5894 0.3095 -0.9439
C 1.0804 1.0937 3.1795
P 0.3895 1.5864 1.5516
H -2.9107 -2.0370 -1.0674
H 1.0610 1.9545 3.8471
S 0.7771 -2.6365 0.7659
H -0.5168 -1.0171 1.9727
H 1.4892 0.1150 -1.5220
F -2.1248 0.6231 -4.2254
C -2.2950 -2.0324 -0.1520
H 1.7567 3.5814 1.5857
H 1.8382 -0.2086 0.7889
H 2.7281 2.1842 1.0850
C 0.8039 0.0692 0.5723
H 0.4700 0.3124 3.6300
H -1.8491 -0.0159 0.2054
F -0.0192 0.2986 -3.8832
O -1.5044 0.0379 -2.2447
H -0.2071 -1.5208 -1.8358
O -2.4645 -2.8625 0.7095
H 2.1077 0.7360 3.0919
C -1.2526 -0.1025 -3.5516
H 0.2834 1.3375 -1.1458
H -0.2284 -3.4584 1.0885
C 1.7574 2.6727 0.9849
C -1.2866 -0.9223 -0.0599
C -0.5647 -0.6072 -1.3626
C -0.1553 -1.0805 0.9490

**CP(C)[C@@H]1C[C@@H]2CCNC[C@H]2N[C@@H](OC(F)(F)F)C1, C12H22F3N2OP**

Vibrational wavenumbers, cm⁻¹: 29, 37, 41, 55, 67, 93, 111, 144, 182, 192, 195, 218, 224, 243, 244, 279, 292, 330, 332, 366, 381, 399, 427, 448, 457, 468, 505, 541, 558, 578, 614, 659, 679, 689, 724, 734, 781, 802, 806, 828, 854, 868, 878, 886, 911, 936, 950, 958, 965, 965, 1005, 1016, 1043, 1066, 1111, 1120, 1127, 1140, 1158, 1162, 1183, 1192, 1200, 1210, 1247, 1266, 1272, 1292, 1306, 1313, 1323, 1326, 1331, 1342, 1347, 1357, 1372, 1384, 1387, 1399, 1408, 1418, 1431, 1448, 1464, 1473, 1475, 1478, 1482, 1486, 1488, 1494, 1502, 1512, 1554, 2938, 2947, 3005, 3007, 3018, 3022, 3023, 3027, 3035, 3042, 3060, 3066, 3081, 3086, 3091, 3096, 3110, 3110, 3130, 3131, 3542, 3575
Zero-point energy: 910 kJ/mol
Entropy at 298.15 K (vibrations below 60 cm^-1 counted as 60): 596.3 J/(mol K)
Rotational constants (GHz): 0.368, 0.274, 0.182

41
CP(C)[C@@H]1C[C@@H]2CCNC[C@H]2N[C@@H](OC(F)(F)F)C1
N -1.5829 -0.3941 1.4545
F -0.3343 -4.0377 -0.3797
H 2.9819 2.6316 -1.1076
H -2.6938 -1.3199 -0.8466
C -1.3837 1.4676 -1.8818
H -2.1702 -0.1849 -2.9968
H -0.5922 1.6438 -2.6129
C 3.5566 1.8198 -0.6665
C -3.0794 -0.3539 -0.4850
N -3.5792 0.4971 -1.5522
H -0.4503 -0.2933 -1.1189
H -2.9656 1.3587 -3.3441
H 0.8460 1.9983 -0.8373
C 0.3638 1.3908 -0.0679
H -2.3667 -0.9434 1.7713
H 1.6938 -0.2838 -0.2181
H -1.7241 2.4412 -1.5195
C -1.9525 0.3642 0.2552
H 5.0915 0.4089 1.3946
H 3.8668 -0.4127 2.3497
P 2.9249 1.4072 1.0110
H 1.6557 -0.9768 2.1243
C 4.0747 0.0173 1.3717
C -0.5408 -3.3146 0.7111
H 4.0167 -0.7673 0.6144
H 4.5878 2.1599 -0.5727
C 1.4018 0.4506 0.5412
C 0.8859 -0.2901 1.7696
O -0.1000 -2.0807 0.5079
H -4.3853 0.0698 -1.9859
H -2.3492 1.3319 0.5812
C -0.3826 -1.1134 1.6134
H -0.4984 -1.7131 2.5151
H 3.5310 0.9562 -1.3344
F -1.8566 -3.3675 0.9952
C -2.5441 0.7480 -2.5463
F 0.0775 -3.9286 1.7338
H -3.8975 -0.5573 0.2092
H 0.6878 0.4247 2.5719
H -0.0019 2.0876 0.6933
C -0.8125 0.6579 -0.7155

**CP(C)[C@@H]1C[C@@H](S)[C@H]2CN(C(N)=O)C[C@@H](N)[C@H]21, C11H22N3OPS**

Vibrational wavenumbers, cm⁻¹: 37, 48, 80, 88, 111, 130, 142, 174, 188, 203, 209, 227, 237, 265, 280, 291, 304, 330, 345, 386, 402, 448, 453, 492, 532, 543, 567, 586, 622, 646, 666, 687, 690, 726, 730, 779, 816, 822, 826, 846, 868, 875, 911, 921, 933, 960, 966, 968, 989, 1009, 1035, 1054, 1074, 1095, 1110, 1128, 1149, 1165, 1170, 1201, 1216, 1249, 1260, 1280, 1298, 1310, 1313, 1321, 1327, 1329, 1341, 1356, 1362, 1370, 1380, 1392, 1403, 1414, 1466, 1468, 1476, 1482, 1488, 1490, 1496, 1520, 1645, 1662, 1732, 2476, 2996, 3004, 3008, 3014, 3018, 3022, 3023, 3033, 3040, 3070, 3106, 3110, 3113, 3124, 3127, 3134, 3140, 3484, 3526, 3586, 3645
Zero-point energy: 880 kJ/mol
Entropy at 298.15 K (vibrations below 60 cm^-1 counted as 60): 562.9 J/(mol K)
Rotational constants (GHz): 0.714, 0.267, 0.231

39
CP(C)[C@@H]1C[C@@H](S)[C@H]2CN(C(N)=O)C[C@@H](N)[C@H]21
S 0.6054 1.3692 2.3068
H 1.8419 -2.1680 -1.1529
H -0.3263 -2.2716 1.5569
C -0.0046 -1.4589 -0.2992
N -0.6387 -1.4657 1.0257
H 2.9520 -1.4324 3.8264
C 1.4617 0.7305 -0.3254
H -0.6072 -2.0141 -1.0247
H -3.3296 -0.6996 -1.2246
H 0.3653 -0.1821 -1.9396
H -3.6819 -0.4080 -2.9373
H 2.7320 -0.0790 2.8712
H -2.9788 3.1938 -1.2434
H 1.6193 2.6644 0.6526
H 3.3074 -0.3372 -0.5996
O 1.8839 -2.9630 2.3623
C -3.3501 2.1910 -1.4493
H -1.0332 2.8418 0.4454
C 0.9095 1.8397 0.5774
N 3.0117 -1.0497 2.8965
C -0.9783 0.9285 -0.6398
C -2.8875 -0.4540 -2.1927
C -0.3566 2.2535 -0.1707
C 1.3461 -2.1465 -0.1782
C 0.2126 -0.0379 -0.8645
H 1.8690 1.2687 -1.1873
H -0.0160 0.1970 2.0265
H 3.1698 0.4205 0.9741
H -1.6102 0.5450 0.1657
H -2.2052 -1.2502 -2.4878
C 2.6125 -0.1276 0.2200
H -1.6443 -1.5224 0.9485
C 2.3110 -1.8654 2.0225
P -2.0037 1.1584 -2.1544
H -4.1568 2.2758 -2.1768
N 2.1694 -1.4012 0.7467
H -0.0679 2.8572 -1.0384
H -3.7484 1.7632 -0.5271
H 1.2448 -3.1637 0.1886

**CP(C)[C@@H]1C[C@@H](SCS(N)(=O)=O)C[C@@H]2SCC[C@H]21, C11H22NO2PS3**

Vibrational wavenumbers, cm⁻¹: 18, 41, 44, 59, 70, 82, 99, 128, 143, 162, 189, 193, 222, 226, 236, 245, 257, 271, 294, 324, 326, 346, 365, 410, 418, 430, 473, 482, 492, 524, 544, 595, 605, 684, 694, 708, 720, 733, 758, 789, 830, 839, 846, 856, 868, 879, 905, 918, 920, 943, 967, 972, 983, 1002, 1056, 1072, 1088, 1098, 1120, 1140, 1147, 1154, 1164, 1185, 1191, 1212, 1223, 1244, 1265, 1274, 1288, 1300, 1314, 1322, 1329, 1337, 1352, 1366, 1380, 1391, 1394, 1403, 1422, 1466, 1470, 1476, 1482, 1487, 1492, 1494, 1506, 1585, 2990, 3003, 3012, 3020, 3022, 3026, 3035, 3039, 3070, 3071, 3086, 3094, 3097, 3098, 3107, 3111, 3128, 3131, 3142, 3149, 3545, 3662
Zero-point energy: 870 kJ/mol
Entropy at 298.15 K (vibrations below 60 cm^-1 counted as 60): 623.7 J/(mol K)
Rotational constants (GHz): 0.424, 0.166, 0.129

40
CP(C)[C@@H]1C[C@@H](SCS(N)(=O)=O)C[C@@H]2SCC[C@H]21
H -2.1368 -3.9957 -0.4439
H 1.4629 -0.9281 1.9585
H -2.1498 -2.3141 -1.0026
H 0.0571 1.6986 1.3963
H -1.5106 1.4773 -3.3252
H 1.4411 -1.5040 -0.4335
H 0.4125 0.9880 4.9773
H 1.6510 -0.2010 4.5546
H -1.0329 0.2818 3.2022
H -0.2956 -1.2577 3.6685
C -0.0904 -0.2684 3.2594
O 1.9410 1.5971 -3.8031
H 0.0203 -1.1963 -1.4115
H 2.7542 0.5809 0.5390
C 0.9591 1.1047 1.5723
H -1.1699 -0.2725 0.5695
C 0.5451 -0.3308 1.8780
H 0.1583 3.9241 -4.9576
N 0.3151 3.4967 -4.0570
S 0.6066 1.8935 -4.2216
H 1.8053 0.5307 -1.7038
C -0.2789 -0.8949 0.7177
C 0.5825 -0.8324 -0.5512
O 0.1401 1.5222 -5.5197
C -2.4428 -2.3111 1.8921
H -0.7315 -3.3520 -1.2825
H -2.2940 -1.9202 2.8958
H 2.1624 2.1896 0.1271
H -0.4046 0.1005 -3.1365
H -2.9856 -3.2524 1.9769
H 1.0121 3.9679 -3.5000
C 0.9023 0.4782 4.1519
S -0.2119 1.7197 -1.3461
C 1.1235 0.5668 -0.8557
H -3.0504 -1.6052 1.3228
C 1.8524 1.1680 0.3485
C -1.5249 -3.1041 -0.5803
S 1.7465 1.7115 3.0934
P -0.8335 -2.6379 1.0601
C -0.5073 1.1806 -3.0301